Reaction enthalpies from bond strengths, calculated (isolated molecules, 298.15 K, bond dissociation enthalpies in kcal/mol, ±0.5 kcal/mol)

CS(=O)(=O)CC(=O)CF + Cl → CS(=O)(=O)CC(=O)C(F)Cl + [H][H]; broken C-H in CS(=O)(=O)CC(=O)CF 90.4, Cl-H in Cl 103.0; formed C-Cl in CS(=O)(=O)CC(=O)C(F)Cl 72.8, H-H in [H][H] 104.1; ΔH 193.4 - 176.9 = 16.5 kcal/mol